Conformers, computed (gas phase, atoms numbered as in the SMILES, hydrogens last, ±0.4 kJ/mol)

NCc1cc(C#CO[C@H](SCSc2ncn[nH]2)n2cncn2)sn1:

conformer: shape, ΔE (kJ/mol)
1: H25-N1-C2-C3 -173°; N1-C2-C3-C4 39°; C7-O8-C9-S10 -64°; O8-C9-S10-C11 -54°; C9-S10-C11-S12 85°, 0.0
2: H25-N1-C2-C3 -71°; N1-C2-C3-C4 -37°; C7-O8-C9-S10 -65°; O8-C9-S10-C11 -58°; C9-S10-C11-S12 -75°; hydrogen bond N17-H···N22 2.11 Å, 0.1
3: H25-N1-C2-C3 58°; N1-C2-C3-C4 -174°; C7-O8-C9-S10 -174°; O8-C9-S10-C11 60°; C9-S10-C11-S12 65°, 1.2
4: H25-N1-C2-C3 -172°; N1-C2-C3-C4 42°; C7-O8-C9-S10 -164°; O8-C9-S10-C11 62°; C9-S10-C11-S12 88°, 1.6
5: H25-N1-C2-C3 56°; N1-C2-C3-C4 180°; C7-O8-C9-S10 -72°; O8-C9-S10-C11 166°; C9-S10-C11-S12 73°; hydrogen bond N17-H···N22 2.07 Å, 6.4

NCc1cc(C(=O)O[C@]2(Cl)CSc3nnoc32)nc2nncnc12:

1: H25-N1-C2-C3 76°; N1-C2-C3-C4 5°; C4-C5-C6-O7 -7°; C5-C6-O8-C9 -178°; C6-O8-C9-Cl10 70°, 0.0
2: H25-N1-C2-C3 77°; N1-C2-C3-C4 7°; C4-C5-C6-O7 -6°; C5-C6-O8-C9 179°; C6-O8-C9-Cl10 -69°, 2.2
3: H25-N1-C2-C3 56°; N1-C2-C3-C4 -112°; C4-C5-C6-O7 1°; C5-C6-O8-C9 179°; C6-O8-C9-Cl10 -69°, 2.3
4: H25-N1-C2-C3 163°; N1-C2-C3-C4 -5°; C4-C5-C6-O7 -155°; C5-C6-O8-C9 -174°; C6-O8-C9-Cl10 71°, 3.8

NCc1cc(C(=O)c2cnccn2)co1:

1: H16-N1-C2-C3 -61°; N1-C2-C3-C4 -114°; C4-C5-C6-O7 -1°; C5-C6-C8-C9 176°, 0.0
2: H16-N1-C2-C3 68°; N1-C2-C3-C4 12°; C4-C5-C6-O7 -1°; C5-C6-C8-C9 -179°, 4.2
3: H16-N1-C2-C3 56°; N1-C2-C3-C4 -111°; C4-C5-C6-O7 -178°; C5-C6-C8-C9 -176°, 7.6

NCc1cc(C(F)(F)F)cc(C(F)F)c1OC(F)(F)F:

1: H21-N1-C2-C3 168°; N1-C2-C3-C4 -27°; C4-C5-C6-F7 -82°; C10-C11-C12-F13 -66°; C11-C15-O16-C17 -92°, 0.0
2: H21-N1-C2-C3 171°; N1-C2-C3-C4 -30°; C4-C5-C6-F7 -33°; C10-C11-C12-F13 98°; C11-C15-O16-C17 -97°, 1.2
3: H21-N1-C2-C3 -54°; N1-C2-C3-C4 80°; C4-C5-C6-F7 -14°; C10-C11-C12-F13 14°; C11-C15-O16-C17 -101°, 7.6
4: H21-N1-C2-C3 -61°; N1-C2-C3-C4 -72°; C4-C5-C6-F7 -68°; C10-C11-C12-F13 -20°; C11-C15-O16-C17 -95°, 7.7
5: H21-N1-C2-C3 173°; N1-C2-C3-C4 106°; C4-C5-C6-F7 171°; C10-C11-C12-F13 31°; C11-C15-O16-C17 -82°, 9.0

NCc1cc(C(F)F)cnn1:

1: H12-N1-C2-C3 75°; N1-C2-C3-C4 38°; C4-C5-C6-F7 28°, 0.0
2: H12-N1-C2-C3 -53°; N1-C2-C3-C4 -131°; C4-C5-C6-F7 20°, 2.1
3: H12-N1-C2-C3 -60°; N1-C2-C3-C4 174°; C4-C5-C6-F7 -135°, 2.7

NCc1cc([C@H](O)[C@H]2CCNC2)cc2occc12:

1: H19-N1-C2-C3 175°; N1-C2-C3-C4 -20°; C4-C5-C6-O7 -168°; C5-C6-O7-H25 -147°; C5-C6-C8-C9 67°; hydrogen bond O7-H···N11 1.94 Å, 0.0
2: H19-N1-C2-C3 63°; N1-C2-C3-C4 -127°; C4-C5-C6-O7 51°; C5-C6-O7-H25 52°; C5-C6-C8-C9 -175°, 10.7
3: H19-N1-C2-C3 -179°; N1-C2-C3-C4 126°; C4-C5-C6-O7 -161°; C5-C6-O7-H25 60°; C5-C6-C8-C9 71°, 13.7
4: H19-N1-C2-C3 57°; N1-C2-C3-C4 -102°; C4-C5-C6-O7 -135°; C5-C6-O7-H25 52°; C5-C6-C8-C9 -178°, 13.9
5: H19-N1-C2-C3 -59°; N1-C2-C3-C4 -2°; C4-C5-C6-O7 -163°; C5-C6-O7-H25 60°; C5-C6-C8-C9 68°, 15.2